# Computed electron affinities of radicals (gas phase, 298.15 K, machine-learned potential, ±0.5 kcal/mol)

| radical | anion | electron affinity (kcal/mol) |
| --- | --- | --- |
| CC=CC(=O)CC[NH] | CC=CC(=O)CC[NH-] | 26.4 |
| CC=CC(=O)[CH]OC | CC=CC(=O)[CH-]OC | 36.7 |
| CC=CC(=O)[CH]C1CC1 | CC=CC(=O)[CH-]C1CC1 | 39.8 |
| CC=CC(=O)[CH]S | CC=CC(=O)[CH-]S | 43.0 |
| CC=CC(=O)[CH]F | CC=CC(=O)[CH-]F | 43.5 |
| CC=CC(=O)[CH]CN | CC=CC(=O)[CH-]CN | 46.3 |
| CC=CC(=O)[CH]Cc1ccccc1 | CC=CC(=O)[CH-]Cc1ccccc1 | 47.4 |
| CC=CC(=O)C[S] | CC=CC(=O)C[S-] | 57.6 |
| CC=CC(=O)[CH]C=O | CC=CC(=O)[CH-]C=O | 67.0 |